Computed conformers (gas phase, atoms numbered as in the SMILES, hydrogens last, ±0.1 kcal/mol)

COC(=O)[C@@]12CCC[C@@H]1C[C@@H](S)CN2[C@@H](C)c1cnno1:

conformer,shape,energy above the lowest (kcal/mol)
1,C1-O2-C3-O4 1°; O2-C3-C5-C6 -177°; C10-C11-S12-H35 -176°; C13-N14-C15-C16 -71°; N14-C15-C17-C18 108°; C3 on C5 axial; C6 on C5 equatorial; C8 on C9 axial; S12 on C11 equatorial; C15 on N14 equatorial,0.00
2,C1-O2-C3-O4 0°; O2-C3-C5-C6 -168°; C10-C11-S12-H35 -57°; C13-N14-C15-C16 -79°; N14-C15-C17-C18 102°; C3 on C5 axial; C6 on C5 equatorial; C8 on C9 axial; S12 on C11 equatorial; C15 on N14 equatorial,0.63
3,C1-O2-C3-O4 -3°; O2-C3-C5-C6 -21°; C10-C11-S12-H35 -172°; C13-N14-C15-C16 -56°; N14-C15-C17-C18 -87°; C3 on C5 axial; C6 on C5 equatorial; C8 on C9 axial; S12 on C11 equatorial; C15 on N14 equatorial,1.10
4,C1-O2-C3-O4 1°; O2-C3-C5-C6 -29°; C10-C11-S12-H35 57°; C13-N14-C15-C16 -75°; N14-C15-C17-C18 -24°; C3 on C5 axial; C6 on C5 equatorial; C8 on C9 axial; S12 on C11 equatorial; C15 on N14 equatorial,3.72
5,C1-O2-C3-O4 1°; O2-C3-C5-C6 158°; C10-C11-S12-H35 58°; C13-N14-C15-C16 108°; N14-C15-C17-C18 21°; C3 on C5 axial; C6 on C5 equatorial; C8 on C9 axial; S12 on C11 equatorial; C15 on N14 equatorial,3.72

COC(=O)[C@@]12CCC[C@@H]1C[C@@H](S)CN2[C@H](C)c1cnno1:

conformer,shape,energy above the lowest (kcal/mol)
1,C1-O2-C3-O4 2°; O2-C3-C5-C6 -1°; C10-C11-S12-H35 77°; C13-N14-C15-C16 59°; N14-C15-C17-C18 -117°; C3 on C5 equatorial; C6 on C5 axial; C8 on C9 equatorial; S12 on C11 axial; C15 on N14 equatorial,0.00
2,C1-O2-C3-O4 2°; O2-C3-C5-C6 -10°; C10-C11-S12-H35 78°; C13-N14-C15-C16 77°; N14-C15-C17-C18 -105°; C3 on C5 equatorial; C6 on C5 axial; C8 on C9 equatorial; S12 on C11 axial; C15 on N14 equatorial,0.15
3,C1-O2-C3-O4 0°; O2-C3-C5-C6 -158°; C10-C11-S12-H35 65°; C13-N14-C15-C16 44°; N14-C15-C17-C18 -12°,1.50
4,C1-O2-C3-O4 -1°; O2-C3-C5-C6 176°; C10-C11-S12-H35 -167°; C13-N14-C15-C16 62°; N14-C15-C17-C18 -118°,2.27
5,C1-O2-C3-O4 -1°; O2-C3-C5-C6 -168°; C10-C11-S12-H35 -69°; C13-N14-C15-C16 -168°; N14-C15-C17-C18 117°,2.61

COC(=O)[C@@]12CCC[C@@H]1C[C@H](S)CN2[C@@H](C)c1cnno1:

conformer,shape,energy above the lowest (kcal/mol)
1,C1-O2-C3-O4 1°; O2-C3-C5-C6 177°; C10-C11-S12-H35 -58°; C13-N14-C15-C16 -43°; N14-C15-C17-C18 17°; C3 on C5 equatorial; C6 on C5 axial; C8 on C9 equatorial; S12 on C11 equatorial; C15 on N14 equatorial,0.00
2,C1-O2-C3-O4 2°; O2-C3-C5-C6 -8°; C10-C11-S12-H35 -58°; C13-N14-C15-C16 -45°; N14-C15-C17-C18 25°; C3 on C5 equatorial; C6 on C5 axial; C8 on C9 equatorial; S12 on C11 equatorial; C15 on N14 equatorial,1.58
3,C1-O2-C3-O4 0°; O2-C3-C5-C6 178°; C10-C11-S12-H35 176°; C13-N14-C15-C16 -42°; N14-C15-C17-C18 104°; C3 on C5 equatorial; C6 on C5 axial; C8 on C9 equatorial; S12 on C11 equatorial; C15 on N14 equatorial,1.85
4,C1-O2-C3-O4 -1°; O2-C3-C5-C6 49°; C10-C11-S12-H35 172°; C13-N14-C15-C16 -70°; N14-C15-C17-C18 90°; C3 on C5 equatorial; C6 on C5 axial; C8 on C9 equatorial; S12 on C11 equatorial; C15 on N14 axial,3.53
5,C1-O2-C3-O4 -1°; O2-C3-C5-C6 50°; C10-C11-S12-H35 -58°; C13-N14-C15-C16 -68°; N14-C15-C17-C18 89°; C3 on C5 equatorial; C6 on C5 axial; C8 on C9 equatorial; S12 on C11 equatorial; C15 on N14 axial,3.69

COC(=O)[C@@]12CCC[C@@H]1C[C@H](S)CN2[C@H](C)c1cnno1:

conformer,shape,energy above the lowest (kcal/mol)
1,C1-O2-C3-O4 0°; O2-C3-C5-C6 30°; C10-C11-S12-H35 161°; C13-N14-C15-C16 39°; N14-C15-C17-C18 -7°; C3 on C5 axial; C6 on C5 equatorial; C8 on C9 axial; S12 on C11 axial; C15 on N14 equatorial,0.00
2,C1-O2-C3-O4 2°; O2-C3-C5-C6 -11°; C10-C11-S12-H35 -58°; C13-N14-C15-C16 71°; N14-C15-C17-C18 77°; C3 on C5 equatorial; C6 on C5 axial; C8 on C9 equatorial; S12 on C11 equatorial; C15 on N14 equatorial,0.30
3,C1-O2-C3-O4 0°; O2-C3-C5-C6 -159°; C10-C11-S12-H35 174°; C13-N14-C15-C16 42°; N14-C15-C17-C18 -6°,0.89
4,C1-O2-C3-O4 0°; O2-C3-C5-C6 28°; C10-C11-S12-H35 66°; C13-N14-C15-C16 40°; N14-C15-C17-C18 -7°,1.23
5,C1-O2-C3-O4 2°; O2-C3-C5-C6 -10°; C10-C11-S12-H35 61°; C13-N14-C15-C16 74°; N14-C15-C17-C18 80°; C3 on C5 equatorial; C6 on C5 axial; C8 on C9 equatorial; S12 on C11 equatorial; C15 on N14 equatorial,1.29

COC(=O)[C@@]12CCC[C@@H]1C[C@H]([N+](=O)[O-])C[C@H](SC)C2:

conformer,shape,energy above the lowest (kcal/mol)
1,C1-O2-C3-O4 -1°; O2-C3-C5-C6 57°; C10-C11-N12-O13 144°; C15-C16-S17-C18 61°,0.00
2,C1-O2-C3-O4 -1°; O2-C3-C5-C6 49°; C10-C11-N12-O13 140°; C15-C16-S17-C18 62°,0.29
3,C1-O2-C3-O4 0°; O2-C3-C5-C6 60°; C10-C11-N12-O13 -48°; C15-C16-S17-C18 -72°,0.56
4,C1-O2-C3-O4 -1°; O2-C3-C5-C6 -82°; C10-C11-N12-O13 -56°; C15-C16-S17-C18 163°,0.84

COC(=O)[C@@]12CCC[C@@H]1CC[C@H](NC(C)=O)S2:

conformer,shape,energy above the lowest (kcal/mol)
1,C1-O2-C3-O4 -5°; O2-C3-C5-C6 35°; C11-C12-N13-C14 143°; C12-N13-C14-C15 178°; C3 on C5 axial; C6 on C5 equatorial; C8 on C9 axial; N13 on C12 equatorial,0.00
2,C1-O2-C3-O4 -4°; O2-C3-C5-C6 33°; C11-C12-N13-C14 144°; C12-N13-C14-C15 175°; C3 on C5 axial; C6 on C5 equatorial; C8 on C9 axial; N13 on C12 equatorial,0.14
3,C1-O2-C3-O4 2°; O2-C3-C5-C6 -165°; C11-C12-N13-C14 77°; C12-N13-C14-C15 173°; C3 on C5 equatorial; C6 on C5 axial; C8 on C9 equatorial; N13 on C12 axial,2.70
4,C1-O2-C3-O4 -4°; O2-C3-C5-C6 37°; C11-C12-N13-C14 100°; C12-N13-C14-C15 180°,3.21
5,C1-O2-C3-O4 2°; O2-C3-C5-C6 -177°; C11-C12-N13-C14 95°; C12-N13-C14-C15 180°,3.21